Conformers, computed (gas phase, atoms numbered as in the SMILES, hydrogens last, ±0.1 kcal/mol)

**C/N=C(\CCCl)c1cccs1**

conformer: shape | energy above the lowest (kcal/mol)
1: N2-C3-C4-C5 -109°; C3-C4-C5-Cl6 63°; N2-C3-C7-C8 -170° | 0.00
2: N2-C3-C4-C5 74°; C3-C4-C5-Cl6 65°; N2-C3-C7-C8 -177° | 0.54
3: N2-C3-C4-C5 -82°; C3-C4-C5-Cl6 -69°; N2-C3-C7-C8 180° | 1.22
4: N2-C3-C4-C5 81°; C3-C4-C5-Cl6 65°; N2-C3-C7-C8 -10° | 3.10

**Nc1ccc(CC(=O)/C=C(/O)CO)cc1**

1: H16-N1-C2-C3 -27°; C4-C5-C6-C7 -115°; C5-C6-C7-O8 -110°; C6-C7-C9-C10 180°; C9-C10-O11-H23 180°; hydrogen bond O11-H···O13 1.87 Å | 0.00
2: H16-N1-C2-C3 27°; C4-C5-C6-C7 69°; C5-C6-C7-O8 -106°; C6-C7-C9-C10 -177°; C9-C10-O11-H23 -179°; hydrogen bond O11-H···O13 1.86 Å | 0.03
3: H16-N1-C2-C3 157°; C4-C5-C6-C7 67°; C5-C6-C7-O8 -105°; C6-C7-C9-C10 -180°; C9-C10-O11-H23 180°; hydrogen bond O11-H···O13 1.85 Å | 0.03
4: H16-N1-C2-C3 156°; C4-C5-C6-C7 65°; C5-C6-C7-O8 -120°; C6-C7-C9-C10 179°; C9-C10-O11-H23 -180°; hydrogen bond O11-H···O13 1.85 Å | 0.09
5: H16-N1-C2-C3 -155°; C4-C5-C6-C7 86°; C5-C6-C7-O8 -6°; C6-C7-C9-C10 180°; C9-C10-O11-H23 -179°; hydrogen bond O11-H···O13 1.85 Å | 1.11

**CC(=O)C[C@H](O)[C@@H](O)CC(C)(C)C**

1: C1-C2-C4-C5 -170°; C2-C4-C5-O6 -59°; C4-C5-O6-H20 57°; C4-C5-C7-O8 62°; C5-C7-O8-H22 52°; hydrogen bond O6-H···O3 2.00 Å | 0.00
2: C1-C2-C4-C5 -129°; C2-C4-C5-O6 53°; C4-C5-O6-H20 -104°; C4-C5-C7-O8 84°; C5-C7-O8-H22 -65°; hydrogen bond O6-H···O8 2.05 Å; hydrogen bond O8-H···O3 1.82 Å | 1.23
3: C1-C2-C4-C5 -118°; C2-C4-C5-O6 51°; C4-C5-O6-H20 -103°; C4-C5-C7-O8 83°; C5-C7-O8-H22 -67°; hydrogen bond O6-H···O8 2.04 Å; hydrogen bond O8-H···O3 1.86 Å | 2.04
4: C1-C2-C4-C5 179°; C2-C4-C5-O6 -165°; C4-C5-O6-H20 -78°; C4-C5-C7-O8 64°; C5-C7-O8-H22 169°; hydrogen bond O6-H···O8 2.22 Å | 2.48
5: C1-C2-C4-C5 -171°; C2-C4-C5-O6 -169°; C4-C5-O6-H20 162°; C4-C5-C7-O8 65°; C5-C7-O8-H22 46°; hydrogen bond O8-H···O6 2.19 Å | 3.43

**O=C(O)C/C=C\Cl**

1: O1-C2-O3-H8 0°; O1-C2-C4-C5 -10°; C2-C4-C5-C6 -159° | 0.00
2: O1-C2-O3-H8 0°; O1-C2-C4-C5 132°; C2-C4-C5-C6 -123° | 1.09
3: O1-C2-O3-H8 179°; O1-C2-C4-C5 -111°; C2-C4-C5-C6 -92° | 3.84

12
O=C(O)C/C=C\Cl conformer 1, 0.00 kcal/mol
O 1.342 -1.566 0.862
C 1.406 -0.434 0.464
O 2.572 0.226 0.323
C 0.241 0.439 0.082
C -1.043 -0.319 0.022
C -2.121 0.071 -0.649
Cl -2.182 1.539 -1.558
H 3.265 -0.385 0.604
H 0.189 1.239 0.827
H 0.464 0.935 -0.862
H -1.095 -1.254 0.563
H -3.039 -0.492 -0.678

12
O=C(O)C/C=C\Cl conformer 2, 1.09 kcal/mol
O -1.101 0.484 -2.236
C -0.247 0.610 -1.402
O 1.055 0.792 -1.712
C -0.474 0.616 0.089
C 0.474 -0.278 0.821
C 0.132 -1.279 1.628
Cl -1.498 -1.727 1.976
H 1.106 0.788 -2.676
H -1.508 0.341 0.268
H -0.328 1.647 0.422
H 1.532 -0.102 0.686
H 0.859 -1.892 2.136

12
O=C(O)C/C=C\Cl conformer 3, 3.84 kcal/mol
O 1.587 1.478 1.596
C 0.604 0.973 1.136
O -0.537 1.680 1.005
C 0.537 -0.469 0.654
C 0.406 -0.540 -0.837
C -0.737 -0.596 -1.515
Cl -2.288 -0.588 -0.742
H -1.227 1.132 0.611
H -0.313 -0.960 1.129
H 1.451 -0.955 0.979
H 1.314 -0.519 -1.424
H -0.797 -0.634 -2.590

**COC[C@](N)(C#N)Cc1ccc(C)cc1**

1: C1-O2-C3-C4 -180°; O2-C3-C4-N5 59°; C3-C4-N5-H21 -57°; C3-C4-C8-C9 -176°; C4-C8-C9-C10 91° | 0.00
2: C1-O2-C3-C4 176°; O2-C3-C4-N5 57°; C3-C4-N5-H21 -55°; C3-C4-C8-C9 55°; C4-C8-C9-C10 80° | 0.76
3: C1-O2-C3-C4 179°; O2-C3-C4-N5 -64°; C3-C4-N5-H21 175°; C3-C4-C8-C9 54°; C4-C8-C9-C10 -95° | 1.26
4: C1-O2-C3-C4 -178°; O2-C3-C4-N5 -61°; C3-C4-N5-H21 52°; C3-C4-C8-C9 52°; C4-C8-C9-C10 -96° | 1.33
5: C1-O2-C3-C4 -179°; O2-C3-C4-N5 60°; C3-C4-N5-H21 -169°; C3-C4-C8-C9 -48°; C4-C8-C9-C10 -75° | 1.82

**CC(C)(C)CC(=O)CC(=O)N=[N+]=[N-]**

1: C1-C2-C5-C6 65°; C2-C5-C6-O7 -79°; C5-C6-C8-C9 -167°; C6-C8-C9-O10 -103°; C8-C9-N11-N12 -176° | 0.00
2: C1-C2-C5-C6 65°; C2-C5-C6-O7 -11°; C5-C6-C8-C9 -80°; C6-C8-C9-O10 12°; C8-C9-N11-N12 -180° | 0.39
3: C1-C2-C5-C6 -178°; C2-C5-C6-O7 -5°; C5-C6-C8-C9 -81°; C6-C8-C9-O10 16°; C8-C9-N11-N12 -179° | 0.42
4: C1-C2-C5-C6 -174°; C2-C5-C6-O7 -76°; C5-C6-C8-C9 62°; C6-C8-C9-O10 -93°; C8-C9-N11-N12 -177° | 0.68
5: C1-C2-C5-C6 174°; C2-C5-C6-O7 76°; C5-C6-C8-C9 -54°; C6-C8-C9-O10 103°; C8-C9-N11-N12 178° | 0.76